# Geometry, calculated (gas phase, Å, at the energy minimum)

## Fc1ccc(/C=C(\c2cccs2)C2CC2)cc1, C15H13FS

Rotational constants (GHz): 0.670, 0.272, 0.211

30
C15H13FS
C -2.546 1.894 1.706
H 2.029 4.284 -0.823
C 2.538 2.189 -0.381
H -2.979 0.643 3.494
C -0.676 -0.804 0.654
C 0.892 -3.571 -1.364
H -0.157 0.117 -1.868
C 0.706 -1.613 -2.777
H 1.186 -4.603 -1.250
C -1.322 1.098 2.102
H 3.575 2.165 -0.677
C 0.319 -2.853 -0.320
C -0.048 -1.513 -0.473
C 0.528 1.357 0.453
C -2.689 0.599 2.455
C 1.078 -2.931 -2.574
H -3.083 -0.244 1.909
H -0.747 1.531 2.911
C -0.496 0.476 1.032
H -1.370 -1.393 1.242
H -2.815 1.887 0.660
C 0.142 -0.911 -1.721
H 2.269 0.098 0.296
H 0.161 -3.340 0.633
F 1.627 -3.614 -3.594
S 0.171 3.012 0.107
H -2.737 2.819 2.228
C 1.755 3.306 -0.465
H 0.852 -1.158 -3.745
C 1.835 1.075 0.147

## N#C/C(=C\C1CCC1)C1CC1, C10H13N

Rotational constants (GHz): 1.856, 0.622, 0.518

24
C10H13N
N 0.039 -2.967 1.582
H -2.579 -0.875 -1.929
H -1.968 0.793 -1.927
H -0.406 -1.679 -1.029
C 1.609 0.596 3.018
H 1.305 -0.825 -2.622
C -0.449 -0.604 -1.202
C -0.238 0.145 0.058
H 0.456 2.497 3.156
H 1.124 2.137 1.503
C 0.825 1.754 2.466
H -0.987 0.225 -4.156
H -0.268 1.228 -0.011
H -0.880 -1.478 -3.675
C -0.829 -0.451 -3.320
C -0.018 -0.388 1.270
C 0.203 0.392 2.517
H -0.543 0.227 3.283
C -1.696 -0.255 -2.058
H 0.691 0.826 -2.401
H 2.406 0.204 2.405
C 0.012 -1.818 1.426
C 0.416 -0.228 -2.434
H 1.776 0.546 4.082

## N#C/C(=C/OC(F)(F)F)C1CC1, C7H6F3NO

Rotational constants (GHz): 1.535, 0.546, 0.443

18
C7H6F3NO
C -1.065 -0.785 -0.522
C 1.110 -1.637 -1.435
C 0.383 -0.582 -0.791
H -0.885 -0.303 1.630
H -2.574 -0.145 0.971
F 2.033 2.146 1.501
F 0.438 3.520 1.040
C 1.067 0.526 -0.489
C -1.488 -1.971 0.301
H -0.704 -2.609 0.681
H -1.718 -0.511 -1.340
H -2.392 -2.480 0.010
N 1.668 -2.511 -1.950
O 0.416 1.591 0.080
C -1.595 -0.586 0.869
C 1.215 2.582 0.547
F 1.972 3.106 -0.414
H 2.121 0.649 -0.689